**Proton affinities (computed, isolated molecules, 298.15 K, ±2 kJ/mol)**

**Cc1cccc(NC(=O)CS(C)(=O)=O)c1**

ion formed                        atom  proton affinity (kJ/mol)
Cc1cccc(NC(=[OH+])CS(C)(=O)=O)c1  O     879.0

**ClCC1C=N1**

ion formed     atom  proton affinity (kJ/mol)
ClCC1C=[NH+]1  N     809.1

**CSCC=NCSC**

ion formed     atom  proton affinity (kJ/mol)
CSCC=[NH+]CSC  N     938.3
CSCC=NC[SH+]C  S     845.7

**Cc1ccc(C(O)CC=O)cc1**

ion formed                atom  proton affinity (kJ/mol)
Cc1ccc(C([OH2+])CC=O)cc1  O     854.4
Cc1ccc(C(O)CC=[OH+])cc1   O     853.6

**CN(CC(=O)O)C(=O)CBr**

ion formed               atom  proton affinity (kJ/mol)
CN(CC(=O)O)C(=[OH+])CBr  O     889.7

**CC1CCCC1NC(=O)c1cnnnc1**

ion formed                  atom  proton affinity (kJ/mol)
CC1CCCC1NC(=O)c1cn[nH+]nc1  N     889.7
CC1CCCC1NC(=O)c1cnn[nH+]c1  N     880.4
CC1CCCC1NC(=[OH+])c1cnnnc1  O     849.2

**OCCc1ncco1**

ion formed      atom  proton affinity (kJ/mol)
OCCc1[nH+]cco1  N     928.3

**CC(O)C(=O)OCC(=O)O**

ion formed               atom  proton affinity (kJ/mol)
CC(O)C(=[OH+])OCC(=O)O   O     839.9
CC(O)C(=O)OCC(O)=[OH+]   O     825.6
CC([OH2+])C(=O)OCC(=O)O  O     825.0
CC(O)C(=O)[OH+]CC(=O)O   O     769.2

**CSC1CCC(N)CC1O**

ion formed           atom  proton affinity (kJ/mol)
CSC1CCC([NH3+])CC1O  N     959.5
C[SH+]C1CCC(N)CC1O   S     878.7

**CC(CN)CN(C)C**

ion formed        atom  proton affinity (kJ/mol)
CC(CN)C[NH+](C)C  N     1018.5

**C1CSC2CCNC2C1**

ion formed          atom  proton affinity (kJ/mol)
C1CSC2CC[NH2+]C2C1  N     968.8
C1C[SH+]C2CCNC2C1   S     888.8